**Computed vibrations (isolated molecules, harmonic)**

**CC(=O)O[C@H]1CN(c2ccccc2)CCO1, C12H15NO3**

Vibrational wavenumbers, cm⁻¹: 34, 46, 50, 71, 99, 129, 148, 207, 246, 271, 295, 314, 387, 415, 426, 439, 507, 527, 540, 596, 611, 625, 639, 707, 735, 765, 800, 838, 877, 893, 906, 956, 959, 976, 980, 997, 1013, 1023, 1048, 1053, 1069, 1073, 1098, 1109, 1134, 1174, 1204, 1207, 1222, 1256, 1265, 1296, 1305, 1326, 1362, 1368, 1374, 1386, 1397, 1416, 1421, 1432, 1481, 1488, 1488, 1491, 1504, 1508, 1538, 1629, 1652, 1790, 2952, 2961, 3058, 3066, 3095, 3124, 3131, 3142, 3159, 3180, 3182, 3186, 3197, 3208, 3215
Zero-point energy: 678.7 kJ/mol
Entropy at 298.15 K (vibrations below 60 cm^-1 counted as 60): 502.2 J/(mol K)
Rotational constants (GHz): 0.901, 0.338, 0.269

**CC(=O)ON1CCO[C@H](C#N)C1, C7H10N2O3**

Vibrational wavenumbers, cm⁻¹: 2, 56, 72, 107, 127, 150, 248, 271, 297, 352, 373, 406, 458, 483, 560, 593, 604, 658, 735, 823, 851, 895, 914, 952, 996, 1028, 1038, 1051, 1070, 1106, 1135, 1162, 1220, 1241, 1251, 1296, 1319, 1341, 1361, 1373, 1401, 1406, 1416, 1482, 1488, 1493, 1506, 1512, 1830, 2291, 3002, 3008, 3044, 3067, 3101, 3119, 3126, 3141, 3146, 3182
Zero-point energy: 459.0 kJ/mol
Entropy at 298.15 K (vibrations below 60 cm^-1 counted as 60): 448.5 J/(mol K)
Rotational constants (GHz): 1.822, 0.563, 0.528

**CC(=O)ON1CCO[C@H](C(C)=O)C1, C8H13NO4**

Vibrational wavenumbers, cm⁻¹: 16, 18, 58, 84, 93, 136, 158, 180, 235, 263, 303, 344, 377, 421, 465, 474, 490, 532, 596, 608, 612, 683, 824, 845, 902, 928, 931, 974, 984, 1013, 1031, 1066, 1069, 1094, 1107, 1148, 1160, 1209, 1232, 1249, 1259, 1295, 1306, 1320, 1371, 1377, 1396, 1405, 1405, 1416, 1467, 1475, 1484, 1489, 1493, 1501, 1512, 1776, 1822, 2981, 2999, 3002, 3026, 3055, 3067, 3119, 3127, 3128, 3142, 3147, 3172, 3178
Zero-point energy: 560.0 kJ/mol
Entropy at 298.15 K (vibrations below 60 cm^-1 counted as 60): 485.2 J/(mol K)
Rotational constants (GHz): 1.814, 0.407, 0.352

**CC(=O)ON1CCO[C@H](CO)C1, C7H13NO4**

Vibrational wavenumbers, cm⁻¹: 31, 61, 69, 103, 118, 129, 235, 262, 281, 304, 342, 393, 421, 460, 473, 486, 594, 606, 664, 683, 849, 866, 905, 911, 960, 964, 1000, 1015, 1030, 1069, 1083, 1121, 1129, 1150, 1153, 1216, 1232, 1251, 1268, 1294, 1306, 1333, 1374, 1376, 1393, 1405, 1414, 1423, 1440, 1484, 1488, 1496, 1502, 1506, 1514, 1822, 2999, 3006, 3023, 3024, 3035, 3067, 3108, 3109, 3119, 3123, 3147, 3178, 3819
Zero-point energy: 551.6 kJ/mol
Entropy at 298.15 K (vibrations below 60 cm^-1 counted as 60): 460.6 J/(mol K)
Rotational constants (GHz): 1.698, 0.530, 0.459